Electron affinities of radicals, calculated (isolated molecules, 298.15 K, ±0.02 eV)

radical	anion	electron affinity (eV)
C[C]1CC(N)OC1=O	C[C-]1CC(N)OC1=O	1.615